Computed positions (Å) and forces (eV/Å, ±0.009), distorted molecules. Atoms in the order of the SMILES, hydrogens last

CC(=O)O/C=C\C(O)O

Energy above the relaxed shape: 3.18 eV

{"atoms": ["C", "C", "O", "O", "C", "C", "C", "O", "O", "H", "H", "H", "H", "H", "H", "H", "H"],
 "positions": [[-2.65, 1.62, -0.65], [-2.18, 0.2, -0.17], [-3.08, -0.6, 0.42], [-0.95, 0.27, -0.14], [-0.4, -1.05, 0.66], [1.02, -1.2, 0.78], [1.95, -0.2, 0.19], [2.58, -0.37, -1.13], [3.07, -0.23, 1.07], [-3.65, 1.64, -0.85], [-2.12, 2.4, -0.12], [-2.16, 1.62, -1.72], [-1.18, -1.66, 0.85], [1.38, -2.12, 1.12], [1.56, 0.82, 0.17], [2.79, -1.37, -1.12], [3.73, 0.42, 0.88]],
 "forces": [[4.04, -2.2, -3.01], [-10.2, 0.99, 3.43], [4.97, 2.69, -3.16], [6.23, -4.82, 2.47], [6.19, 3.44, -2.12], [-5.46, 1.73, -2.33], [3.0, 1.89, -0.27], [-1.52, -3.3, 1.03], [-0.89, -1.11, 1.45], [-2.68, 0.49, 0.29], [-0.67, -0.17, 0.23], [-0.78, 0.44, 1.62], [-2.21, -1.69, 0.82], [0.46, -1.0, 0.75], [-0.34, -0.6, -0.17], [-0.26, 2.57, -0.35], [0.12, 0.65, -0.66]]}

Bond to hydrogen, length, relaxed length, force on H away from its neighbour:
C1–H10 1.02 1.07 2.58
C1–H11 1.08 1.09 -0.34
C1–H12 1.18 1.09 -1.80
C5–H13 1.01 1.08 2.89
C6–H14 1.04 1.07 1.28
C7–H15 1.09 1.09 -0.44
O8–H16 1.02 0.96 -2.57
O9–H17 0.95 0.96 0.66

CC(C)[C@H]1CC[C@@H]([S@@](C)=O)C1

Energy above the relaxed shape: 0.25 eV

{"atoms": ["C", "C", "C", "C", "C", "C", "C", "S", "C", "O", "C", "H", "H", "H", "H", "H", "H", "H", "H", "H", "H", "H", "H", "H", "H", "H", "H", "H", "H"],
 "positions": [[-0.12, -2.56, -1.32], [-0.87, -1.82, -0.22], [-2.32, -2.27, -0.16], [-0.76, -0.31, -0.4], [-1.42, 0.53, 0.69], [-0.86, 1.98, 0.52], [0.61, 1.68, 0.06], [1.66, 1.93, 1.52], [3.23, 1.78, 0.67], [1.54, 3.36, 1.91], [0.69, 0.21, -0.4], [0.94, -2.32, -1.34], [-0.22, -3.64, -1.19], [-0.54, -2.31, -2.3], [-0.39, -2.06, 0.74], [-2.84, -2.0, -1.08], [-2.85, -1.82, 0.67], [-2.38, -3.35, -0.05], [-1.22, -0.05, -1.36], [-2.51, 0.51, 0.66], [-1.11, 0.16, 1.67], [-1.37, 2.4, -0.38], [-0.94, 2.6, 1.31], [0.97, 2.4, -0.68], [3.28, 2.55, -0.1], [3.33, 0.78, 0.24], [4.01, 1.94, 1.41], [1.18, 0.12, -1.37], [1.27, -0.38, 0.32]],
 "forces": [[0.0, 0.01, -0.03], [-0.01, 0.01, 0.07], [-0.01, 0.0, 0.0], [0.02, 0.34, 0.0], [0.06, 0.67, 0.49], [0.29, -3.63, -4.84], [-0.23, 0.41, 0.54], [0.14, -0.06, -0.1], [0.02, 0.0, 0.06], [-0.02, 0.03, 0.01], [-0.18, 0.12, 0.09], [0.0, 0.0, 0.0], [0.0, 0.0, 0.01], [0.0, 0.0, 0.0], [-0.01, 0.0, -0.01], [0.01, -0.01, 0.0], [0.0, 0.0, 0.0], [-0.01, 0.0, -0.01], [0.0, -0.01, -0.01], [-0.01, -0.02, 0.0], [-0.05, -0.11, 0.01], [0.28, 0.01, 0.89], [-0.26, 2.17, 2.82], [-0.04, 0.0, 0.01], [0.0, 0.01, 0.01], [0.0, 0.0, 0.0], [0.01, -0.01, -0.02], [0.0, 0.03, 0.0], [-0.01, 0.03, 0.0]]}

Bond to hydrogen, length, relaxed length, force on H away from its neighbour:
C1–H12 1.09 1.09 0.00
C1–H13 1.09 1.09 0.00
C1–H14 1.10 1.10 0.00
C2–H15 1.10 1.10 -0.01
C3–H16 1.09 1.09 -0.01
C3–H17 1.08 1.08 0.00
C3–H18 1.09 1.09 0.00
C4–H19 1.10 1.10 0.01
C5–H20 1.09 1.09 0.01
C5–H21 1.09 1.09 0.03
C6–H22 1.12 1.09 -0.84
C6–H23 1.01 1.09 3.57
C7–H24 1.09 1.09 -0.02
C9–H25 1.09 1.09 0.00
C9–H26 1.09 1.09 0.00
C9–H27 1.09 1.09 -0.01
C11–H28 1.09 1.09 0.00
C11–H29 1.10 1.10 -0.02

Cc1ccc(/C=C\C[SiH3])cc1

Energy above the relaxed shape: 0.39 eV

{"atoms": ["C", "C", "C", "C", "C", "C", "C", "C", "Si", "C", "C", "H", "H", "H", "H", "H", "H", "H", "H", "H", "H", "H", "H", "H", "H"],
 "positions": [[-2.98, 2.32, -1.66], [-1.81, 1.74, -0.9], [-1.13, 0.62, -1.31], [-0.1, 0.1, -0.66], [0.41, 0.71, 0.5], [1.56, 0.23, 1.27], [1.89, -1.03, 1.57], [1.14, -2.27, 1.19], [2.07, -3.27, -0.15], [-0.27, 1.88, 0.93], [-1.35, 2.35, 0.29], [-3.51, 1.51, -2.2], [-3.69, 2.81, -1.0], [-2.65, 3.02, -2.41], [-1.46, 0.11, -2.26], [0.51, -0.76, -1.04], [2.18, 1.01, 1.73], [2.75, -1.21, 2.18], [0.13, -2.07, 0.85], [1.03, -2.99, 2.04], [2.09, -2.49, -1.41], [1.39, -4.53, -0.37], [3.46, -3.5, 0.3], [0.08, 2.36, 1.87], [-1.84, 3.26, 0.61]],
 "forces": [[0.25, -1.11, -0.11], [-0.51, 0.71, 0.64], [-2.79, -0.32, -3.55], [3.84, -1.69, 1.72], [-0.59, 0.56, 0.1], [0.33, 0.59, 0.39], [-0.95, -0.7, -0.37], [0.52, -0.84, 0.14], [0.15, 1.04, 0.52], [2.65, -1.19, 2.31], [-1.92, 1.23, -1.7], [0.18, 0.36, 0.28], [-0.08, 0.12, 0.13], [0.11, 0.32, -0.16], [0.28, 0.64, 1.05], [-0.92, 0.73, 0.16], [-0.28, -0.22, -0.32], [0.57, 0.08, 0.36], [-0.28, 0.2, -0.2], [0.24, 0.63, -0.33], [0.05, -0.07, -0.01], [-0.27, -0.65, -0.14], [-0.18, -0.02, -0.1], [-0.33, -0.29, -0.97], [-0.04, -0.11, 0.15]]}

Bond to hydrogen, length, relaxed length, force on H away from its neighbour:
C1–H12 1.11 1.09 -0.49
C1–H13 1.09 1.08 0.19
C1–H14 1.08 1.10 0.35
C3–H15 1.13 1.08 -1.26
C4–H16 1.12 1.08 -1.12
C6–H17 1.10 1.08 -0.45
C7–H18 1.07 1.08 0.65
C8–H19 1.08 1.09 0.36
C8–H20 1.12 1.09 -0.68
Si9–H21 1.48 1.48 -0.03
Si9–H22 1.45 1.48 0.71
Si9–H23 1.48 1.47 -0.20
C10–H24 1.11 1.08 -1.05
C11–H25 1.08 1.09 -0.03